# Computed electron affinities of radicals (gas phase, 298.15 K, machine-learned potential, ±0.5 kcal/mol)

radical,anion,electron affinity (kcal/mol)
[NH]Nc1nnc(Br)o1,[NH-]Nc1nnc(Br)o1,28.4
N[N]c1nnc(Br)o1,N[N-]c1nnc(Br)o1,46.7
NC1COC(=O)[C]1S,NC1COC(=O)[C-]1S,47.2
[CH2]C(=O)C=COC(C)=O,[CH2-]C(=O)C=COC(C)=O,48.8
O=C([CH]Cl)OCBr,O=C([CH-]Cl)OCBr,55.5
CSC(Cl)C[O],CSC(Cl)C[O-],58.1
[CH2]C(=O)OC=CC(C)=O,[CH2-]C(=O)OC=CC(C)=O,61.9
NC1COC(=O)C1[S],NC1COC(=O)C1[S-],68.2
ClC1=N[N]N=C1,Clc1cn[n-]n1,84.9